## Computed electron affinities of radicals (gas phase, 298.15 K, ±0.02 eV)

radical	anion	electron affinity (eV)
[CH2]C(=O)NC1CCN(Br)C(=O)C1	[CH2-]C(=O)NC1CCN(Br)C(=O)C1	1.983
[CH2]C(=O)Nc1ccc(CO)[nH]1	[CH2-]C(=O)Nc1ccc(CO)[nH]1	2.139
CC(=O)NC1[CH]C(=O)N(Br)CC1	CC(=O)NC1[CH-]C(=O)N(Br)CC1	2.284
CC(=O)[N]c1ccc(CO)[nH]1	CC(=O)[N-]c1ccc(CO)[nH]1	2.407
[CH2]C(=O)Nc1cccc2cc(Cl)[nH]c12	[CH2-]C(=O)Nc1cccc2cc(Cl)[nH]c12	2.448
CC(=O)NC1=CC=C(CO)[N]1	CC(=O)Nc1ccc(CO)[n-]1	2.528
CC(=O)[N]c1cccc2cc(Cl)[nH]c12	CC(=O)[N-]c1cccc2cc(Cl)[nH]c12	2.918
CC(=O)Nc1cccc2c1[N]C(Cl)=C2	CC(=O)Nc1cccc2cc(Cl)[n-]c12	2.994
CC(=O)[N]C1CCN(Br)C(=O)C1	CC(=O)[N-]C1CCN(Br)C(=O)C1	3.272
C#CCC(=O)[N]CC(F)(F)F	C#CCC(=O)[N-]CC(F)(F)F	3.449
[C]#CCC(=O)NCC(F)(F)F	[C-]#CCC(=O)NCC(F)(F)F	3.671